## Conformers, computed (gas phase, atoms numbered as in the SMILES, hydrogens last, from a machine-learned potential, ±0.1 kcal/mol)

### C#CC/C=C/O[N+](=O)[O-]

{"conformer": "1", "shape": "C2-C3-C4-C5 3°; C4-C5-O6-N7 142°; C5-O6-N7-O8 -2°", "energy_above_the_lowest_kcal_per_mol": 0.00}
{"conformer": "2", "shape": "C2-C3-C4-C5 117°; C4-C5-O6-N7 -139°; C5-O6-N7-O8 -178°", "energy_above_the_lowest_kcal_per_mol": 0.84}

### C#CC/C=C\O[N+](=O)[O-]

{"conformer": "1", "shape": "C2-C3-C4-C5 133°; C4-C5-O6-N7 -143°; C5-O6-N7-O8 -178°", "energy_above_the_lowest_kcal_per_mol": 0.00}
{"conformer": "2", "shape": "C2-C3-C4-C5 -136°; C4-C5-O6-N7 145°; C5-O6-N7-O8 178°", "energy_above_the_lowest_kcal_per_mol": 0.01}
{"conformer": "3", "shape": "C2-C3-C4-C5 -56°; C4-C5-O6-N7 119°; C5-O6-N7-O8 -179°", "energy_above_the_lowest_kcal_per_mol": 1.34}

### C#CC/C=C/S(C)(=O)=O

{"conformer": "1", "shape": "C2-C3-C4-C5 3°; C4-C5-S6-C7 115°", "energy_above_the_lowest_kcal_per_mol": 0.00}
{"conformer": "2", "shape": "C2-C3-C4-C5 123°; C4-C5-S6-C7 111°", "energy_above_the_lowest_kcal_per_mol": 1.21}
{"conformer": "3", "shape": "C2-C3-C4-C5 -125°; C4-C5-S6-C7 113°", "energy_above_the_lowest_kcal_per_mol": 1.65}